Computed interaction energies (gas phase, molecules kept rigid in the shapes that they have in contact, zero with the same shapes far apart, ±0.004 eV):

CCC/N=C/[SiH3] and CO, Si···O

distance (Å): interaction energy (eV)
2.67: -0.247
2.87: -0.357
3.07: -0.385
3.27: -0.368
3.47: -0.330
3.77: -0.259
4.07: -0.192
4.57: -0.109
5.07: -0.059
6.07: -0.016
7.07: -0.005
9.07: 0.000

CC(N)(N)C#N and CNC(C)=O, C···C

2.80: -0.347
3.00: -0.534
3.20: -0.579
3.40: -0.553
3.60: -0.496
3.90: -0.399
4.20: -0.311
4.70: -0.204
5.20: -0.137
6.20: -0.067
7.20: -0.037
9.20: -0.016